Effects of one substituent (computed, isolated molecules, 298.15 K, from a machine-learned potential, ±2 kJ/mol)

Bond dissociation enthalpy:

{"substituent": "methylsulfinyl", "molecule": "CSCCS(C)=O", "product": "CS[CH]CS(C)=O + [H]", "bond_dissociation_enthalpy_kj_per_mol": 379}
{"substituent": "chloro", "molecule": "CSCCCl", "product": "CS[CH]CCl + [H]", "bond_dissociation_enthalpy_kj_per_mol": 383}
{"substituent": "carbamoyl", "molecule": "CSCCC(N)=O", "product": "CS[CH]CC(N)=O + [H]", "bond_dissociation_enthalpy_kj_per_mol": 385}
{"substituent": "dimethoxyphosphoryloxy", "molecule": "COP(=O)(OC)OCCSC", "product": "COP(=O)(OC)OC[CH]SC + [H]", "bond_dissociation_enthalpy_kj_per_mol": 386}
{"substituent": "acetyl", "molecule": "CSCCC(C)=O", "product": "CS[CH]CC(C)=O + [H]", "bond_dissociation_enthalpy_kj_per_mol": 387}
{"substituent": "ethyl", "molecule": "CCCCSC", "product": "CCC[CH]SC + [H]", "bond_dissociation_enthalpy_kj_per_mol": 387}
{"substituent": "4-fluorophenyl", "molecule": "CSCCc1ccc(F)cc1", "product": "CS[CH]Cc1ccc(F)cc1 + [H]", "bond_dissociation_enthalpy_kj_per_mol": 389}
{"substituent": "phosphono", "molecule": "CSCCP(=O)(O)O", "product": "CS[CH]CP(=O)(O)O + [H]", "bond_dissociation_enthalpy_kj_per_mol": 390}

Deprotonation enthalpy:

{"substituent": "nitro", "molecule": "CC(C)C(C)C[N+](=O)[O-]", "product": "CC(C)C(C)[CH-][N+](=O)[O-]", "deprotonation_enthalpy_kj_per_mol": 1484}
{"substituent": "formyl", "molecule": "CC(C)C(C)CC=O", "product": "CC(C)C(C)[CH-]C=O", "deprotonation_enthalpy_kj_per_mol": 1510}
{"substituent": "acetyl", "molecule": "CC(=O)CC(C)C(C)C", "product": "CC(=O)[CH-]C(C)C(C)C", "deprotonation_enthalpy_kj_per_mol": 1526}
{"substituent": "methylsulfonyl", "molecule": "CC(C)C(C)CS(C)(=O)=O", "product": "CC(C)C(C)[CH-]S(C)(=O)=O", "deprotonation_enthalpy_kj_per_mol": 1533}
{"substituent": "carboxy", "molecule": "CC(C)C(C)CC(=O)O", "product": "CC(C)C(C)[CH-]C(=O)O", "deprotonation_enthalpy_kj_per_mol": 1533}
{"substituent": "methoxycarbonyl", "molecule": "COC(=O)CC(C)C(C)C", "product": "COC(=O)[CH-]C(C)C(C)C", "deprotonation_enthalpy_kj_per_mol": 1542}
{"substituent": "carbamoyl", "molecule": "CC(C)C(C)CC(N)=O", "product": "CC(C)C(C)[CH-]C(N)=O", "deprotonation_enthalpy_kj_per_mol": 1557}
{"substituent": "cyano", "molecule": "CC(C)C(C)CC#N", "product": "CC(C)C(C)[CH-]C#N", "deprotonation_enthalpy_kj_per_mol": 1564}

Proton affinity:

{"substituent": "nitro", "molecule": "C=Cc1cccc(C(=O)C[N+](=O)[O-])c1", "product": "C=Cc1cccc(C(=[OH+])C[N+](=O)[O-])c1", "proton_affinity_kj_per_mol": 842}
{"substituent": "methoxy", "molecule": "C=Cc1cccc(C(=O)COC)c1", "product": "C=Cc1cccc(C(=[OH+])COC)c1", "proton_affinity_kj_per_mol": 854}
{"substituent": "fluoro", "molecule": "C=Cc1cccc(C(=O)CF)c1", "product": "C=Cc1cccc(C(=[OH+])CF)c1", "proton_affinity_kj_per_mol": 858}
{"substituent": "H", "molecule": "C=Cc1cccc(C(C)=O)c1", "product": "C=Cc1cccc(C(C)=[OH+])c1", "proton_affinity_kj_per_mol": 861}
{"substituent": "methylsulfonyl", "molecule": "C=Cc1cccc(C(=O)CS(C)(=O)=O)c1", "product": "C=Cc1cccc(C(=[OH+])CS(C)(=O)=O)c1", "proton_affinity_kj_per_mol": 862}
{"substituent": "methoxycarbonyl", "molecule": "C=Cc1cccc(C(=O)CC(=O)OC)c1", "product": "C=Cc1cccc(C(=[OH+])CC(=O)OC)c1", "proton_affinity_kj_per_mol": 872}
{"substituent": "isopropyl", "molecule": "C=Cc1cccc(C(=O)CC(C)C)c1", "product": "C=Cc1cccc(C(=[OH+])CC(C)C)c1", "proton_affinity_kj_per_mol": 876}
{"substituent": "vinyl", "molecule": "C=CCC(=O)c1cccc(C=C)c1", "product": "C=CCC(=[OH+])c1cccc(C=C)c1", "proton_affinity_kj_per_mol": 883}